**Heats of reaction, calculated (isolated molecules, 298.15 K, ±4 kJ/mol)**

reaction: type, heat of reaction (kJ/mol), Gibbs energy of reaction (kJ/mol), log10 K
Nc1ccc(-c2ccccc2)cn1 + O[N+](=O)[O-] (nitric acid) = Nc1ccc(-c2ccccc2)c([N+](=O)[O-])n1 + O (water): nitration of the aromatic ring with nitric acid, -111.5, -106.4, 18.6
Nc1ccc(-c2ccccc2)nc1 + O[N+](=O)[O-] (nitric acid) = Nc1ccc(-c2ccc([N+](=O)[O-])cc2)nc1 + O (water): nitration of the aromatic ring with nitric acid, -131.4, -125.1, 21.9